Calculated torsional energies of N#CC[C@@H]1N[C@@H]1c1ccc(F)cc1 (isolated molecules, the rest relaxed at each angle, atoms numbered as in the SMILES, hydrogens last, ±0.4 kJ/mol)

C2-C3-C4-N5 angle (degrees)	torsional energy (kJ/mol)
-150	9
-120	7
-90	2
-60	4
-30	11
0	13
30	15
60	19
90	22
120	10
150	0
180	3